Conformers, computed (gas phase, atoms numbered as in the SMILES, hydrogens last, from a machine-learned potential, ±0.4 kJ/mol):

N#Cc1ccc(/C=C/[C@@H]2C[C@H]2CCl)cc1

{"conformer": "1", "shape": "C5-C6-C7-C8 -14°; C7-C8-C9-C10 -149°; C10-C11-C12-Cl13 -83°", "relative_energy_kj_per_mol": 0.00}
{"conformer": "2", "shape": "C5-C6-C7-C8 -9°; C7-C8-C9-C10 -17°; C10-C11-C12-Cl13 151°", "relative_energy_kj_per_mol": 3.44}
{"conformer": "3", "shape": "C5-C6-C7-C8 -169°; C7-C8-C9-C10 96°; C10-C11-C12-Cl13 152°", "relative_energy_kj_per_mol": 4.46}
{"conformer": "4", "shape": "C5-C6-C7-C8 165°; C7-C8-C9-C10 -19°; C10-C11-C12-Cl13 -82°", "relative_energy_kj_per_mol": 5.06}
{"conformer": "5", "shape": "C5-C6-C7-C8 10°; C7-C8-C9-C10 -15°; C10-C11-C12-Cl13 -81°", "relative_energy_kj_per_mol": 5.54}

N#Cc1ccc(/C=C\[C@@H]2C[C@@H]2CCl)cc1

{"conformer": "1", "shape": "C5-C6-C7-C8 143°; C7-C8-C9-C10 -168°; C10-C11-C12-Cl13 -154°", "relative_energy_kj_per_mol": 0.00}
{"conformer": "2", "shape": "C5-C6-C7-C8 146°; C7-C8-C9-C10 -168°; C10-C11-C12-Cl13 85°", "relative_energy_kj_per_mol": 4.27}
{"conformer": "3", "shape": "C5-C6-C7-C8 147°; C7-C8-C9-C10 -46°; C10-C11-C12-Cl13 -154°", "relative_energy_kj_per_mol": 4.45}
{"conformer": "4", "shape": "C5-C6-C7-C8 -146°; C7-C8-C9-C10 131°; C10-C11-C12-Cl13 78°", "relative_energy_kj_per_mol": 7.70}

CO[C@@]1(NO)C[C@@]2([Si](C)(C)CF)CO[C@@H](NC(C)=O)[C@@H]2N1

{"conformer": "1", "shape": "C1-O2-C3-N4 61°; O2-C3-N4-O5 73°; C3-N4-O5-H26 -113°; C6-C7-Si8-C9 28°; C7-Si8-C11-F12 -173°; hydrogen bond N21-H···O19 2.22 Å", "relative_energy_kj_per_mol": 0.00}
{"conformer": "2", "shape": "C1-O2-C3-N4 62°; O2-C3-N4-O5 77°; C3-N4-O5-H26 -113°; C6-C7-Si8-C9 -138°; C7-Si8-C11-F12 -88°; hydrogen bond N21-H···O19 2.27 Å", "relative_energy_kj_per_mol": 1.01}
{"conformer": "3", "shape": "C1-O2-C3-N4 -51°; O2-C3-N4-O5 -55°; C3-N4-O5-H26 -98°; C6-C7-Si8-C9 -77°; C7-Si8-C11-F12 85°; hydrogen bond N21-H···O19 2.27 Å", "relative_energy_kj_per_mol": 11.99}
{"conformer": "4", "shape": "C1-O2-C3-N4 -60°; O2-C3-N4-O5 -178°; C3-N4-O5-H26 -132°; C6-C7-Si8-C9 37°; C7-Si8-C11-F12 -85°; hydrogen bond N21-H···O19 2.23 Å", "relative_energy_kj_per_mol": 15.42}

CO[C@@]1(NO)C[C@@]2([Si](C)(C)CF)CO[C@@H](NC(C)=O)[C@H]2N1

{"conformer": "1", "shape": "C1-O2-C3-N4 -177°; O2-C3-N4-O5 57°; C3-N4-O5-H26 -48°; C6-C7-Si8-C9 -43°; C7-Si8-C11-F12 -47°; hydrogen bond O5-H···O2 2.13 Å", "relative_energy_kj_per_mol": 0.00}
{"conformer": "2", "shape": "C1-O2-C3-N4 60°; O2-C3-N4-O5 172°; C3-N4-O5-H26 135°; C6-C7-Si8-C9 -178°; C7-Si8-C11-F12 -58°; hydrogen bond N16-H···N21 2.14 Å", "relative_energy_kj_per_mol": 3.52}
{"conformer": "3", "shape": "C1-O2-C3-N4 167°; O2-C3-N4-O5 -67°; C3-N4-O5-H26 -133°; C6-C7-Si8-C9 -171°; C7-Si8-C11-F12 180°", "relative_energy_kj_per_mol": 5.07}
{"conformer": "4", "shape": "C1-O2-C3-N4 -51°; O2-C3-N4-O5 -50°; C3-N4-O5-H26 -122°; C6-C7-Si8-C9 69°; C7-Si8-C11-F12 72°", "relative_energy_kj_per_mol": 10.84}
{"conformer": "5", "shape": "C1-O2-C3-N4 78°; O2-C3-N4-O5 -72°; C3-N4-O5-H26 -132°; C6-C7-Si8-C9 -60°; C7-Si8-C11-F12 -178°", "relative_energy_kj_per_mol": 12.92}

CO[C@@]1(NO)C[C@@]2([Si](C)(C)CF)CO[C@H](NC(C)=O)[C@H]2N1

{"conformer": "1", "shape": "C1-O2-C3-N4 -178°; O2-C3-N4-O5 56°; C3-N4-O5-H26 -48°; C6-C7-Si8-C9 -175°; C7-Si8-C11-F12 179°; hydrogen bond O5-H···O2 2.14 Å", "relative_energy_kj_per_mol": 0.00}
{"conformer": "2", "shape": "C1-O2-C3-N4 74°; O2-C3-N4-O5 168°; C3-N4-O5-H26 125°; C6-C7-Si8-C9 177°; C7-Si8-C11-F12 176°", "relative_energy_kj_per_mol": 5.26}
{"conformer": "3", "shape": "C1-O2-C3-N4 61°; O2-C3-N4-O5 52°; C3-N4-O5-H26 -41°; C6-C7-Si8-C9 66°; C7-Si8-C11-F12 67°; hydrogen bond O5-H···O2 2.22 Å", "relative_energy_kj_per_mol": 7.97}
{"conformer": "4", "shape": "C1-O2-C3-N4 72°; O2-C3-N4-O5 44°; C3-N4-O5-H26 -36°; C6-C7-Si8-C9 -45°; C7-Si8-C11-F12 -55°; hydrogen bond O5-H···O2 2.04 Å", "relative_energy_kj_per_mol": 9.81}
{"conformer": "5", "shape": "C1-O2-C3-N4 61°; O2-C3-N4-O5 73°; C3-N4-O5-H26 -112°; C6-C7-Si8-C9 -174°; C7-Si8-C11-F12 178°", "relative_energy_kj_per_mol": 11.57}

CN(C)[C@H]1CC[C@@H](CC(=O)O)CC1

{"conformer": "1", "shape": "C1-N2-C4-C5 180°; C6-C7-C8-C9 -166°; C7-C8-C9-O10 12°; C8-C9-O11-H28 -178°; N2 on C4 equatorial; C8 on C7 axial", "relative_energy_kj_per_mol": 0.00}
{"conformer": "2", "shape": "C1-N2-C4-C5 71°; C6-C7-C8-C9 -56°; C7-C8-C9-O10 110°; C8-C9-O11-H28 179°; N2 on C4 equatorial; C8 on C7 axial", "relative_energy_kj_per_mol": 1.02}
{"conformer": "3", "shape": "C1-N2-C4-C5 59°; C6-C7-C8-C9 -81°; C7-C8-C9-O10 -160°; C8-C9-O11-H28 179°; N2 on C4 equatorial; C8 on C7 axial", "relative_energy_kj_per_mol": 9.02}
{"conformer": "4", "shape": "C1-N2-C4-C5 60°; C6-C7-C8-C9 -64°; C7-C8-C9-O10 -17°; C8-C9-O11-H28 178°", "relative_energy_kj_per_mol": 16.80}
{"conformer": "5", "shape": "C1-N2-C4-C5 160°; C6-C7-C8-C9 -70°; C7-C8-C9-O10 -12°; C8-C9-O11-H28 178°", "relative_energy_kj_per_mol": 18.40}